**Computed proton affinities (gas phase, 298.15 K, machine-learned potential, ±0.4 kcal/mol)**

C1CC(C2CCN2)C1:

| ion formed | atom | proton affinity (kcal/mol) |
| --- | --- | --- |
| C1CC(C2CC[NH2+]2)C1 | N | 230.5 |

COc1cscc1C#N:

| ion formed | atom | proton affinity (kcal/mol) |
| --- | --- | --- |
| COc1cscc1C#[NH+] | N | 198.2 |
| C[OH+]c1cscc1C#N | O | 177.5 |

ClCC1COOO1:

| ion formed | atom | proton affinity (kcal/mol) |
| --- | --- | --- |
| ClCC1CO[OH+]O1 | O | 161.8 |

Clc1csnn1:

| ion formed | atom | proton affinity (kcal/mol) |
| --- | --- | --- |
| Clc1csn[nH+]1 | N | 201.2 |
| Clc1cs[nH+]n1 | N | 195.3 |

NCCC=CCS:

| ion formed | atom | proton affinity (kcal/mol) |
| --- | --- | --- |
| [NH3+]CCC=CCS | N | 227.0 |

C=CC=CCN:

| ion formed | atom | proton affinity (kcal/mol) |
| --- | --- | --- |
| C=CC=CC[NH3+] | N | 219.5 |

2-cyanomethylthiophene, N#CCc1cccs1:

| ion formed | atom | proton affinity (kcal/mol) |
| --- | --- | --- |
| [NH+]#CCc1cccs1 | N | 190.5 |